Electron affinities of radicals (computed, gas phase, 298.15 K, machine-learned potential, ±2 kJ/mol):

| radical | anion | electron affinity (kJ/mol) |
| --- | --- | --- |
| [O]B(O)C=CC1CC1Oc1ccccc1 | [O-]B(O)C=CC1CC1Oc1ccccc1 | 316.9 |
| CCC1C[CH]C(=O)C(C(F)(F)F)C1 | CCC1C[CH-]C(=O)C(C(F)(F)F)C1 | 194.2 |
| CCC1CCC(=O)[C](C(F)(F)F)C1 | CCC1CCC(=O)[C-](C(F)(F)F)C1 | 235.8 |
| [NH]C1CCC(=O)C([N+](=O)[O-])C1 | [NH-]C1CCC(=O)C([N+](=O)[O-])C1 | 179.4 |
| NC1C[CH]C(=O)C([N+](=O)[O-])C1 | NC1C[CH-]C(=O)C([N+](=O)[O-])C1 | 222.2 |